Conformers, calculated (isolated molecules, atoms numbered as in the SMILES, hydrogens last, from a machine-learned potential, ±0.004 eV)

C#Cc1cccc(C(=O)OC)c1:

conformer: shape, energy above the lowest (eV)
1: C6-C7-C8-O9 0°; C7-C8-O10-C11 -180°, 0.000
2: C6-C7-C8-O9 180°; C7-C8-O10-C11 -180°, 0.006

CC(C)c1ccc2cncc(N)c2c1NO:

1: C1-C2-C4-C5 96°; C10-C11-N12-H28 -15°; C13-C14-N15-O16 76°; C14-N15-O16-H31 -94°, 0.000
2: C1-C2-C4-C5 -48°; C10-C11-N12-H28 -15°; C13-C14-N15-O16 79°; C14-N15-O16-H31 -94°, 0.013
3: C1-C2-C4-C5 116°; C10-C11-N12-H28 15°; C13-C14-N15-O16 -75°; C14-N15-O16-H31 95°, 0.050
4: C1-C2-C4-C5 65°; C10-C11-N12-H28 -7°; C13-C14-N15-O16 -80°; C14-N15-O16-H31 -127°; hydrogen bond N12-H···O16 2.04 Å, 0.085

O=C(O)[C@H]1C[C@@H](C2CC2)OC1=O:

1: O1-C2-O3-H13 -171°; O1-C2-C4-C5 28°; C5-C6-C7-C8 -161°; hydrogen bond O3-H···O12 1.82 Å, 0.000
2: O1-C2-O3-H13 -171°; O1-C2-C4-C5 29°; C5-C6-C7-C8 80°; hydrogen bond O3-H···O12 1.83 Å, 0.026
3: O1-C2-O3-H13 -170°; O1-C2-C4-C5 27°; C5-C6-C7-C8 41°; hydrogen bond O3-H···O12 1.82 Å, 0.036
4: O1-C2-O3-H13 -174°; O1-C2-C4-C5 21°; C5-C6-C7-C8 82°; hydrogen bond O3-H···O12 1.94 Å, 0.054
5: O1-C2-O3-H13 3°; O1-C2-C4-C5 125°; C5-C6-C7-C8 78°, 0.116

O[C@](OC(F)(F)F)(c1cnncn1)c1cncc(Br)n1:

1: H21-O1-C2-O3 98°; O1-C2-O3-C4 46°; C2-O3-C4-F5 40°; O1-C2-C8-C9 180°; O1-C2-C14-C15 11°; hydrogen bond O1-H···N13 1.98 Å, 0.000
2: H21-O1-C2-O3 -99°; O1-C2-O3-C4 -46°; C2-O3-C4-F5 -39°; O1-C2-C8-C9 -13°; O1-C2-C14-C15 -180°; hydrogen bond O1-H···N20 1.97 Å, 0.012
3: H21-O1-C2-O3 108°; O1-C2-O3-C4 72°; C2-O3-C4-F5 79°; O1-C2-C8-C9 171°; O1-C2-C14-C15 -10°; hydrogen bond O1-H···N13 1.94 Å, 0.020
4: H21-O1-C2-O3 -121°; O1-C2-O3-C4 45°; C2-O3-C4-F5 41°; O1-C2-C8-C9 37°; O1-C2-C14-C15 -171°; hydrogen bond O1-H···N20 1.94 Å, 0.042
5: H21-O1-C2-O3 106°; O1-C2-O3-C4 -73°; C2-O3-C4-F5 -80°; O1-C2-C8-C9 -174°; O1-C2-C14-C15 6°; hydrogen bond O1-H···N13 1.97 Å, 0.050

C=CC[C@H](C=C)N/C=C/[N+](=O)[O-]:

1: C1-C2-C3-C4 -118°; C2-C3-C4-C5 179°; C3-C4-C5-C6 109°; C3-C4-N7-C8 -165°; C4-N7-C8-C9 -10°, 0.000
2: C1-C2-C3-C4 111°; C2-C3-C4-C5 66°; C3-C4-C5-C6 113°; C3-C4-N7-C8 -163°; C4-N7-C8-C9 3°, 0.011
3: C1-C2-C3-C4 109°; C2-C3-C4-C5 64°; C3-C4-C5-C6 118°; C3-C4-N7-C8 -167°; C4-N7-C8-C9 -165°, 0.086
4: C1-C2-C3-C4 111°; C2-C3-C4-C5 68°; C3-C4-C5-C6 13°; C3-C4-N7-C8 -72°; C4-N7-C8-C9 -11°, 0.088
5: C1-C2-C3-C4 -107°; C2-C3-C4-C5 -177°; C3-C4-C5-C6 1°; C3-C4-N7-C8 70°; C4-N7-C8-C9 -156°, 0.104

CO[SiH2][C@H]1CO1:

1: C1-O2-Si3-C4 61°; O2-Si3-C4-C5 -138°, 0.000
2: C1-O2-Si3-C4 -78°; O2-Si3-C4-C5 -21°, 0.003
3: C1-O2-Si3-C4 -64°; O2-Si3-C4-C5 103°, 0.035
4: C1-O2-Si3-C4 175°; O2-Si3-C4-C5 105°, 0.036
5: C1-O2-Si3-C4 -167°; O2-Si3-C4-C5 -6°, 0.047